Computed bonds broken and formed (isolated molecules, 298.15 K, bond dissociation enthalpies in kJ/mol, from a machine-learned potential, ±2 kJ/mol)

CC(C)(C)N=CC=CCCl + chloromethane (CCl) -> methane (C) + CC(C)(CCl)N=CC=CCCl: ΔH -22.9 kJ/mol
  broken: H-C in CC(C)(C)N=CC=CCCl 423.8, C-Cl in chloromethane (CCl) 349.7
  formed: H-C in methane (C) 438.0, C-Cl in CC(C)(CCl)N=CC=CCCl 358.4